Conformers of CC#C[C@@H]1CC[C@@H]1C(=O)O, calculated (gas phase, atoms numbered as in the SMILES, hydrogens last, from a machine-learned potential, ±0.4 kJ/mol)

conformer,shape,energy above the lowest (kJ/mol)
1,C6-C7-C8-O9 -16°; C7-C8-O10-H20 176°,0.00
2,C6-C7-C8-O9 0°; C7-C8-O10-H20 177°,0.69
3,C6-C7-C8-O9 0°; C7-C8-O10-H20 177°,0.73
4,C6-C7-C8-O9 153°; C7-C8-O10-H20 -176°,4.07
5,C6-C7-C8-O9 35°; C7-C8-O10-H20 17°,12.07